Computed positions (Å) and forces (kJ/mol/Å, ±0.9), distorted molecules. Atoms in the order of the SMILES, hydrogens last

**CP(C)/C=C/C=C\C=C\OC(F)(F)F**

Energy above the relaxed shape: 764.0 kJ/mol

atom x y z Fx Fy Fz
C1 -2.089 3.797 -1.544 801.5 -459.3 148.7
P2 -1.691 1.750 -2.026 -271.0 276.8 206.3
C3 -1.330 2.181 -3.676 586.0 -23.2 -110.4
C4 -0.151 1.710 -1.155 105.1 -161.5 -83.6
C5 0.045 0.613 -0.316 212.4 313.4 -211.2
C6 1.394 0.399 0.169 -686.1 -512.8 228.6
C7 1.793 -0.520 0.993 -1654.2 -146.8 -509.7
C8 0.667 -1.670 1.464 801.8 164.8 208.4
C9 1.168 -2.580 2.384 -112.3 93.0 -390.9
O10 0.231 -3.629 2.548 30.0 187.0 183.0
C11 0.678 -4.485 3.404 228.8 -425.6 125.0
F12 -0.177 -5.290 3.892 -330.7 -167.7 -92.0
F13 1.250 -4.192 4.663 135.4 180.1 -273.8
F14 1.527 -5.346 2.583 -8.8 140.8 212.6
H15 -0.988 4.199 -1.653 -196.7 -48.7 -43.1
H16 -2.196 3.917 -0.541 -123.5 14.1 266.4
H17 -2.698 4.185 -2.161 -435.8 269.7 -407.6
H18 -1.074 1.296 -4.263 60.3 -44.7 36.0
H19 -2.041 2.474 -4.290 -418.6 181.3 -185.3
H20 -0.473 2.948 -3.957 -127.3 -131.7 109.6
H21 0.650 2.316 -1.694 -53.4 -68.0 155.5
H22 -0.729 -0.067 -0.205 -134.6 -91.4 49.0
H23 2.010 0.997 -0.097 710.2 737.6 -332.6
H24 2.486 -0.736 1.424 1447.4 -313.9 757.6
H25 -0.221 -1.361 1.149 -389.5 -7.0 -69.8
H26 2.276 -2.836 2.480 -176.5 43.3 23.1

**CCCOC(=S)CC#N**

Energy above the relaxed shape: 198.5 kJ/mol

atom x y z Fx Fy Fz
C1 1.941 0.988 -0.849 110.2 108.4 -10.8
C2 2.005 -0.084 0.230 144.6 264.9 -100.2
C3 0.835 -0.819 -0.070 -102.2 -689.5 665.4
O4 -0.352 -0.298 0.392 -91.9 212.7 -73.1
C5 -1.518 -0.908 0.280 1.3 -25.8 -22.9
S6 -1.773 -2.478 -0.057 16.2 10.8 -7.5
C7 -2.638 0.073 0.562 4.5 -0.2 21.8
C8 -2.409 1.376 -0.063 0.2 0.1 -2.5
N9 -2.226 2.399 -0.568 -0.2 -1.9 1.0
H10 2.795 1.659 -0.778 -1.3 20.0 -16.3
H11 1.034 1.582 -0.757 -0.9 0.3 3.2
H12 1.951 0.537 -1.842 1.9 -2.3 4.1
H13 2.020 0.372 1.221 -27.1 -18.9 -6.5
H14 2.923 -0.666 0.134 -32.5 -20.0 -8.6
H15 0.910 -1.842 0.907 8.4 179.1 -228.4
H16 0.769 -1.522 -0.826 -29.5 -38.4 -219.7
H17 -3.578 -0.346 0.217 0.9 -1.7 0.5
H18 -2.704 0.214 1.642 -3.0 2.4 0.6